Computed reaction thermochemistry (isolated molecules, 298.15 K, ±3 kJ/mol)

| reaction | heat of reaction (kJ/mol) |
| --- | --- |
| O=C=NCC=O + C#N = N#CC(O)CN=C=O | -52 |
| CCc1[nH]ncc1C=O + ClCl = CCc1[nH]nc(Cl)c1C=O + Cl | -115 |
| OCC(CCc1ccccc1)C(F)(F)F + O[N+](=O)[O-] = O=[N+]([O-])c1cccc(CCC(CO)C(F)(F)F)c1 + O | -127 |